A relaxed molecule, calculated positions (Å). Atoms in no particular order

atom	x (Å)	y (Å)	z (Å)
C1	1.625	1.186	-2.209
Cl2	-3.129	-2.419	4.898
C3	-0.550	0.269	-1.708
N4	2.509	1.798	-3.094
H5	-3.003	-1.641	2.170
C6	-2.058	-1.407	2.647
C7	-1.020	-0.803	1.843
C8	1.089	0.429	0.025
H9	-1.540	-0.010	-2.044
H10	2.337	1.593	-4.065
C11	-0.203	0.059	-0.370
H12	2.977	1.262	-0.539
C13	-1.893	-1.690	3.944
H14	-0.083	-0.578	2.339
H15	-2.140	-0.781	0.084
C16	0.341	0.823	-2.614
H17	-0.984	-1.486	4.488
H18	1.404	0.284	1.049
C19	1.985	0.981	-0.872
H20	3.481	1.685	-2.861
C21	-1.183	-0.533	0.535
H22	0.041	0.979	-3.643

Bonds of each atom but hydrogen, with their lengths:
C1: N4 1.393, C16 1.394, C19 1.400
Cl2: C13 1.723
C3: H9 1.082, C11 1.398, C16 1.386
N4: C1 1.393, H10 1.007, H20 1.006
C6: H5 1.084, C7 1.445, C13 1.338
C7: C6 1.445, H14 1.084, C21 1.345
C8: C11 1.401, H18 1.081, C19 1.383
C11: C3 1.398, C8 1.401, C21 1.459
C13: Cl2 1.723, C6 1.338, H17 1.079
C16: C1 1.394, C3 1.386, H22 1.083
C19: C1 1.400, C8 1.383, H12 1.083
C21: C7 1.345, C11 1.459, H15 1.087

Double bonds: C6=C13, C7=C21
Aromatic bonds: C1:C16, C1:C19, C3:C11, C3:C16, C8:C11, C8:C19

SMILES: Nc1ccc(/C=C/C=C/Cl)cc1

Atoms in the order of the SMILES: N4, C1, C16, C3, C11, C21, C7, C6, C13, Cl2, C8, C19